## Conformers of CP(C)/N=C/C=C\C1CC1, computed (isolated molecules, atoms numbered as in the SMILES, hydrogens last, machine-learned potential, ±0.4 kJ/mol)

| conformer | shape | relative energy (kJ/mol) |
| --- | --- | --- |
| 1 | C1-P2-N4-C5 137°; N4-C5-C6-C7 5°; C6-C7-C8-C9 146° | 0.0 |
| 2 | C1-P2-N4-C5 120°; N4-C5-C6-C7 177°; C6-C7-C8-C9 -50° | 3.2 |
| 3 | C1-P2-N4-C5 -134°; N4-C5-C6-C7 -180°; C6-C7-C8-C9 -75° | 3.7 |
| 4 | C1-P2-N4-C5 -133°; N4-C5-C6-C7 180°; C6-C7-C8-C9 -36° | 5.3 |
| 5 | C1-P2-N4-C5 123°; N4-C5-C6-C7 179°; C6-C7-C8-C9 -36° | 7.1 |